Isomers, computed (gas phase, 298.15 K)

C11H21NOS3 (±0.3 kcal/mol)

isomer: enthalpy above the lowest of these (kcal/mol)
CC(C)[C@H]1CCCS[C@H](S[C@@H]2S[C@@H]2O)NC1: 0.0
CC(C)[C@H]1CCCS[C@H](S[C@@H]2S[C@H]2O)NC1: 1.5
CC(C)[C@H]1CCCS[C@H](S[C@H]2S[C@H]2O)NC1: 0.2
CC(C)[C@H]1CCCS[C@H](S[C@H]2S[C@@H]2O)NC1: 3.4

C9H9NO2 (±0.5 kcal/mol)

C#CCc1ccc(C(=O)OC)[nH]1: 31.5
CC(=O)c1cccnc1C(C)=O: 0.0
C#CCc1ccc(CC(=O)O)[nH]1: 24.7
CC#Cc1ccc(OC(C)=O)[nH]1: 30.1
OCc1ccc(-c2ccco2)[nH]1: 15.7
CC#Cc1ccc(CC(=O)O)[nH]1: 17.9
C=Cc1ncccc1C(=O)OC: 7.9
COc1ccc(-c2ccco2)[nH]1: 25.3

C4H5NO3S (±0.19 kcal/mol)

O=C(O)[C@@H]1NC(=O)[C@H]1S: 0.6
O=C1N[C@H](C(=O)O)[C@@H]1S: 0.0

C13H11ClO (±0.2 kcal/mol)

C/C(=C\c1ccco1)c1ccc(Cl)cc1: 0.0
C/C(=C/c1ccco1)c1ccc(Cl)cc1: 0.6

C8H12N2O (±0.2 kcal/mol)

CC(=O)N[C@H]1CCC[C@H]1C#N: 0.0
CC(=O)N[C@H]1CCC[C@@H]1C#N: 0.6

C5H10ClN (±0.17 kcal/mol)

CN(C)C/C=C\Cl: 0.0
CN(C)C/C=C/Cl: 0.1

C3H2N4S (±0.4 kcal/mol)

C#Cn1nnc(S)n1: 59.1
N#CCc1nnns1: 11.3
N#CNC(=S)NC#N: 0.0

C8H16Si (±0.19 kcal/mol)

C=C(C)/C=C\[Si](C)(C)C: 5.2
C=C(C)/C=C/[Si](C)(C)C: 0.0